Computed bond strengths of NS(=O)(=O)C1CSCO1 (isolated molecules, 298.15 K, from a machine-learned potential, ±2 kJ/mol)

bond: radicals formed; bond dissociation enthalpy (kJ/mol)
N-S: amino radical, [NH2] + O=[S](=O)C1CSCO1; 322
C-S: N[S](=O)=O + [CH]1CSCO1; 287
N-H: [NH]S(=O)(=O)C1CSCO1 + hydrogen atom, [H]; 456
C-H: NS(=O)(=O)[C]1CSCO1 + hydrogen atom, [H]; 400
C-H: NS(=O)(=O)C1[CH]SCO1 + hydrogen atom, [H]; 380
C-H: NS(=O)(=O)C1CS[CH]O1 + hydrogen atom, [H]; 390